**Interaction energies (calculated, gas phase, molecules kept rigid in the shapes that they have in contact, zero with the same shapes far apart, ±0.1 kcal/mol)**

CN(C)C and OCCO, N···H:

distance (Å)	interaction energy (kcal/mol)
1.43	-3.2
1.63	-8.7
1.83	-9.9
2.03	-9.2
2.23	-8.0
2.53	-6.0
2.83	-4.4
3.33	-2.6
3.83	-1.6
4.83	-0.7
5.83	-0.3
7.83	-0.1

N#Cc1ccccc1 and CS(C)=O, H···O:

distance (Å)	interaction energy (kcal/mol)
1.75	-4.4
1.95	-7.4
2.15	-8.1
2.35	-7.7
2.55	-6.9
2.85	-5.5
3.15	-4.3
3.65	-2.8
4.15	-1.8
5.15	-0.8
6.15	-0.4
8.15	-0.1

Cl[C@@H]1C=CC1 and FC(F)F, Cl···C:

distance (Å)	interaction energy (kcal/mol)
3.22	-1.4
3.42	-2.9
3.62	-3.3
3.82	-3.1
4.02	-2.7
4.32	-2.1
4.62	-1.6
5.12	-1.0
5.62	-0.6
6.62	-0.3
7.62	-0.2
9.62	-0.1

N#C/C=N/CO and CC#N, H···N:

distance (Å)	interaction energy (kcal/mol)
1.69	-5.9
1.89	-9.0
2.09	-9.7
2.29	-9.3
2.49	-8.5
2.79	-7.1
3.09	-5.8
3.59	-4.1
4.09	-3.0
5.09	-1.7
6.09	-1.0
8.09	-0.4